Geometry and vibrations (computed, isolated molecules, Å, at the energy minimum)

C=NC(=O)CC(C)=O, C5H7NO2

15
C=NC(=O)CC(C)=O C5H7NO2
C 0.697 0.427 -0.618
O 1.473 -1.756 -1.218
C 0.654 -2.112 1.571
H -1.243 2.262 -1.508
H 0.825 -2.355 2.614
H -0.152 -2.617 1.043
H 1.239 1.152 -0.009
C -0.788 0.545 -0.323
O -1.442 -0.417 0.011
C -1.389 1.914 -0.486
H -0.884 2.621 0.172
H 0.867 0.668 -1.668
H -2.449 1.882 -0.253
N 1.395 -1.242 1.020
C 1.197 -0.970 -0.347

Frequencies (harmonic, cm-1): 33, 72, 89, 112, 157, 279, 329, 381, 459, 511, 576, 672, 795, 814, 873, 888, 988, 1040, 1082, 1166, 1195, 1227, 1272, 1345, 1401, 1445, 1474, 1486, 1509, 1703, 1771, 1783, 3046, 3064, 3083, 3115, 3122, 3166, 3191
Zero-point energy: 72.5 kcal/mol
Entropy at 298.15 K (vibrations below 60 cm^-1 counted as 60): 392.2 J/(mol K)
Rotational constants (GHz): 3.640, 1.453, 1.241

CS(=O)(=O)/C=C\[C@H](O)c1ccc(N)cc1, C10H13NO3S

28
CS(=O)(=O)/C=C\[C@H](O)c1ccc(N)cc1 C10H13NO3S
H -2.522 0.506 0.489
H 1.881 -0.503 -4.831
N 1.111 -1.110 -4.607
C 0.136 1.207 4.060
H -1.477 -1.568 0.933
C 0.398 0.235 -1.243
O 0.255 -0.974 1.722
H -0.746 1.546 4.596
H 1.414 0.965 -2.983
C -0.492 -1.983 -1.400
C 0.881 0.134 -2.539
H 0.109 0.139 3.867
C -0.017 -2.090 -2.699
O 0.121 3.462 2.772
H -1.019 -2.818 -0.957
C -0.772 -0.748 0.780
O 1.338 1.549 1.776
H 0.951 -0.323 1.563
S 0.207 2.055 2.516
C -1.561 0.516 0.996
H 1.271 -2.046 -4.939
C -1.285 1.627 1.684
H -0.185 -2.998 -3.264
C 0.680 -1.031 -3.284
H 0.575 1.143 -0.682
H -1.997 2.440 1.730
C -0.293 -0.824 -0.654
H 1.039 1.492 4.596

Frequencies (harmonic, cm-1): 28, 44, 63, 113, 135, 174, 214, 226, 232, 251, 281, 292, 337, 371, 390, 414, 418, 449, 497, 516, 550, 584, 594, 616, 649, 667, 693, 746, 783, 812, 830, 846, 853, 857, 938, 958, 978, 987, 989, 1000, 1034, 1093, 1106, 1147, 1161, 1202, 1214, 1232, 1270, 1311, 1336, 1349, 1353, 1359, 1366, 1389, 1457, 1459, 1474, 1477, 1559, 1633, 1656, 1669, 1674, 3048, 3058, 3142, 3165, 3168, 3173, 3181, 3184, 3190, 3195, 3570, 3674, 3710
Zero-point energy: 139.8 kcal/mol
Entropy at 298.15 K (vibrations below 60 cm^-1 counted as 60): 501.3 J/(mol K)
Rotational constants (GHz): 1.363, 0.266, 0.245

C#Cc1n[nH]c([C@H](F)CO/C=N\O)n1, C7H7FN4O2

21
C#Cc1n[nH]c([C@H](F)CO/C=N\O)n1 C7H7FN4O2
C -0.643 -1.761 1.131
C -0.496 0.636 0.376
N 0.284 0.571 -0.717
N -1.306 1.676 0.298
H -1.234 -0.008 2.228
H -1.626 -1.907 0.692
C -0.459 -0.311 1.525
H -0.536 -2.395 2.013
H 1.589 -3.021 1.522
H 3.202 -1.465 -1.624
H -2.592 5.242 -2.271
F 0.773 -0.213 2.168
N 2.591 -2.308 -0.077
C 1.519 -2.499 0.577
C -2.124 4.375 -1.877
O 0.305 -2.120 0.134
C -1.588 3.392 -1.433
N 0.004 1.587 -1.549
C -0.964 2.227 -0.902
H 0.978 -0.126 -0.964
O 2.324 -1.573 -1.251

Frequencies (harmonic, cm-1): 37, 64, 91, 100, 113, 134, 171, 214, 249, 290, 312, 393, 407, 428, 472, 543, 565, 577, 639, 669, 677, 723, 738, 770, 793, 836, 881, 905, 934, 1010, 1022, 1044, 1089, 1119, 1196, 1199, 1301, 1316, 1333, 1345, 1359, 1384, 1400, 1417, 1472, 1493, 1498, 1599, 1731, 2193, 3055, 3106, 3139, 3202, 3464, 3502, 3842
Zero-point energy: 93.7 kcal/mol
Entropy at 298.15 K (vibrations below 60 cm^-1 counted as 60): 472.4 J/(mol K)
Rotational constants (GHz): 1.461, 0.402, 0.345

CO/C(C)=C/C1CC1, C7H12O

20
CO/C(C)=C/C1CC1 C7H12O
O -2.120 0.926 -0.140
H -1.350 2.809 0.254
H 1.977 0.056 -1.175
H -2.037 -1.558 -0.857
H 0.356 1.425 0.683
H -1.717 -0.532 -2.247
C -1.292 -0.910 -1.318
C -0.978 0.233 -0.412
H -0.402 -1.488 -1.543
C 0.237 0.550 0.059
H 3.457 -0.545 0.707
C -2.001 2.055 0.700
H 2.070 -0.347 1.873
C 1.474 -0.215 -0.254
H 2.151 -2.323 -0.512
H -1.607 1.775 1.679
H 0.778 -2.105 0.667
C 1.614 -1.660 0.149
C 2.392 -0.600 0.874
H -3.003 2.456 0.812

Frequencies (harmonic, cm-1): 55, 103, 146, 167, 173, 266, 299, 341, 425, 493, 507, 581, 782, 799, 821, 844, 872, 936, 984, 1038, 1054, 1069, 1078, 1124, 1135, 1163, 1183, 1205, 1216, 1238, 1264, 1367, 1401, 1434, 1471, 1478, 1491, 1491, 1503, 1512, 1518, 1711, 3020, 3049, 3086, 3111, 3134, 3142, 3148, 3153, 3168, 3185, 3228, 3242
Zero-point energy: 110.7 kcal/mol
Entropy at 298.15 K (vibrations below 60 cm^-1 counted as 60): 389.3 J/(mol K)
Rotational constants (GHz): 3.880, 1.209, 0.985

CC(=O)c1ccc2ccc(CN)cc2n1, C12H12N2O

27
CC(=O)c1ccc2ccc(CN)cc2n1 C12H12N2O
H -0.250 -3.297 -0.771
H -1.119 -0.065 3.605
C 1.043 0.020 -2.764
H -0.415 -1.660 3.837
C -0.680 -1.101 1.803
C -0.262 0.050 1.187
H -3.145 -1.216 2.910
C 0.639 -1.164 -2.213
H -0.260 0.999 1.708
H 1.695 4.576 -2.271
C -1.132 -1.096 3.238
H -2.687 -1.834 4.343
H 1.995 3.579 -0.818
C -0.253 -2.364 -0.223
C -0.678 -2.321 1.077
N 0.583 1.211 -0.716
N -2.427 -1.761 3.369
C 0.182 0.036 -0.158
H 1.397 0.101 -3.780
O 1.816 2.531 -3.717
H 0.351 3.861 -1.331
C 0.189 -1.186 -0.874
C 0.994 1.187 -1.967
H 0.658 -2.083 -2.784
C 1.430 2.495 -2.567
C 1.366 3.716 -1.696
H -1.032 -3.215 1.572

Frequencies (harmonic, cm-1): 42, 49, 91, 103, 130, 140, 200, 237, 246, 300, 320, 344, 402, 413, 467, 486, 503, 548, 586, 630, 639, 671, 694, 750, 788, 802, 818, 851, 875, 916, 950, 964, 970, 989, 998, 1006, 1045, 1073, 1107, 1146, 1160, 1174, 1203, 1222, 1270, 1294, 1323, 1338, 1374, 1401, 1411, 1428, 1464, 1470, 1474, 1483, 1514, 1547, 1608, 1640, 1659, 1676, 1753, 3003, 3059, 3060, 3132, 3171, 3178, 3182, 3187, 3205, 3225, 3504, 3593
Zero-point energy: 136.8 kcal/mol
Entropy at 298.15 K (vibrations below 60 cm^-1 counted as 60): 478.9 J/(mol K)
Rotational constants (GHz): 1.514, 0.313, 0.264

C#CNC(=S)N[S@](C)=O, C4H6N2OS2

15
C#CNC(=S)N[S@](C)=O C4H6N2OS2
N -0.425 0.623 -2.001
O 1.851 -0.931 1.837
C -0.471 -0.391 -1.071
N 0.308 -0.203 0.011
H -1.026 0.503 -2.799
H 1.729 3.497 -1.628
S 0.694 -1.474 1.117
C -0.715 -1.242 2.194
C 0.365 1.708 -1.895
C 1.092 2.656 -1.741
H -0.630 -1.991 2.978
H -0.651 -0.239 2.607
S -1.441 -1.711 -1.291
H 0.945 0.585 0.068
H -1.624 -1.391 1.615

Frequencies (harmonic, cm-1): 57, 93, 101, 106, 160, 223, 274, 290, 360, 407, 410, 429, 447, 500, 528, 567, 632, 694, 704, 763, 937, 949, 975, 1070, 1153, 1222, 1311, 1329, 1452, 1462, 1475, 1507, 2204, 3046, 3158, 3167, 3467, 3516, 3620
Zero-point energy: 64.0 kcal/mol
Entropy at 298.15 K (vibrations below 60 cm^-1 counted as 60): 427.3 J/(mol K)
Rotational constants (GHz): 1.537, 0.897, 0.617